# Calculated electron affinities of radicals (isolated molecules, 298.15 K, ±2 kJ/mol)

radical: anion; electron affinity (kJ/mol)
- C[N]c1cccc(CN)c1: C[N-]c1cccc(CN)c1; 165.3
- CNc1cccc(C[NH])c1: CNc1cccc(C[NH-])c1; 88.7
- CN(CC1CC1)C(=O)[CH]N: CN(CC1CC1)C(=O)[CH-]N; 91.4
- CN(CC1CC1)C(=O)C[NH]: CN(CC1CC1)C(=O)C[NH-]; 107.6
- COC(=O)C1=Nc2ccc(SC)cc2[N]1: COC(=O)c1nc2ccc(SC)cc2[n-]1; 333.2
- CC(C)C1=C[N]C(C(=O)O)=N1: CC(C)c1c[n-]c(C(=O)O)n1; 331.2
- CC(C)c1c[nH]c(C([O])=O)n1: CC(C)c1c[nH]c(C(=O)[O-])n1; 372.7
- CC(C)c1cccc([N]C(=O)CC(=O)O)c1: CC(C)c1cccc([N-]C(=O)CC(=O)O)c1; 338.1
- CC(C)c1cccc(NC(=O)[CH]C(=O)O)c1: CC(C)c1cccc(NC(=O)[CH-]C(=O)O)c1; 300.0
- CC(C)c1cccc(NC(=O)CC([O])=O)c1: CC(C)c1cccc(NC(=O)CC(=O)[O-])c1; 419.3